**Geometry and vibrations, calculated (isolated molecules, Å, at the energy minimum)**

**CC(=O)Nc1cc([C@H](N)Br)nnn1, C6H8BrN5O**

Harmonic vibrations (cm^-1): 29, 38, 56, 78, 89, 121, 207, 231, 233, 255, 323, 356, 415, 428, 484, 543, 556, 582, 640, 649, 693, 706, 771, 804, 824, 925, 958, 977, 1018, 1026, 1060, 1064, 1112, 1160, 1190, 1240, 1251, 1280, 1360, 1396, 1408, 1466, 1478, 1496, 1539, 1591, 1628, 1650, 1778, 3057, 3133, 3156, 3173, 3250, 3537, 3610, 3647
Zero-point energy: 405.1 kJ/mol
Entropy at 298.15 K (vibrations below 60 cm^-1 counted as 60): 486.0 J/(mol K)
Rotational constants (GHz): 1.031, 0.301, 0.258

21
CC(=O)Nc1cc([C@H](N)Br)nnn1 C6H8BrN5O
O -0.3643 0.9585 -2.4154
N 1.5186 0.6224 1.3025
C -0.5049 -1.1024 1.2472
N -2.1006 -2.2570 2.6219
C 1.2667 2.6510 -2.8685
H 1.9799 1.9490 -0.5419
H 2.3288 2.7450 -2.6533
H -2.7700 -3.0036 2.7165
C 0.6039 1.5826 -2.0402
Br -0.7590 -3.8148 0.5511
N 1.1776 1.3961 -0.7985
H 0.7843 3.6049 -2.6573
C 0.7640 0.5302 0.1948
N 1.2537 -0.1258 2.3479
C -1.6014 -2.1184 1.3297
N 0.2516 -0.9827 2.3428
H -1.3645 -2.3181 3.3113
H -2.3820 -1.9346 0.6016
C -0.2997 -0.3539 0.1065
H -0.9022 -0.4444 -0.7815
H 1.1196 2.4156 -3.9171

**C=CCOC/C=C/COC, C8H14O2**

Harmonic vibrations (cm^-1): 21, 46, 75, 83, 112, 133, 155, 218, 249, 299, 327, 368, 399, 446, 502, 621, 704, 774, 912, 929, 949, 951, 982, 1003, 1010, 1027, 1046, 1076, 1113, 1155, 1164, 1186, 1196, 1218, 1270, 1281, 1307, 1314, 1317, 1341, 1386, 1399, 1429, 1463, 1477, 1495, 1498, 1499, 1513, 1519, 1693, 1730, 2967, 2988, 2995, 3000, 3006, 3060, 3088, 3092, 3139, 3140, 3141, 3162, 3185, 3234
Zero-point energy: 547.8 kJ/mol
Entropy at 298.15 K (vibrations below 60 cm^-1 counted as 60): 457.9 J/(mol K)
Rotational constants (GHz): 3.020, 0.453, 0.432

24
C=CCOC/C=C/COC C8H14O2
H 3.2929 -1.2838 0.1950
H 0.2955 -1.8397 -0.3321
H 3.6790 -0.1747 -1.8283
H -3.4766 3.4241 -0.0184
H -2.7334 0.4019 1.9692
H 2.5840 -2.9072 0.1222
C 1.1614 -1.3165 0.0532
C -2.6445 0.1681 0.9019
H -2.8402 1.2711 -0.9896
C 2.8716 -0.7556 -2.2867
H -3.3606 -0.6173 0.6631
C 2.5052 -1.8924 -0.2666
C -0.3198 0.3917 1.1360
H -3.3400 2.7027 1.6773
O -1.3725 -0.3904 0.6229
H -0.3731 1.4157 0.7470
O 2.7371 -2.0110 -1.6591
H 1.9495 -0.1725 -2.2309
C 0.9965 -0.2112 0.7765
H 3.1156 -0.9457 -3.3278
H 1.8653 0.3186 1.1554
C -2.9241 1.3910 0.0845
H -0.4081 0.4639 2.2292
C -3.2606 2.5691 0.6058

**C#CCC(O)(O)CC(N)=O, C6H9NO3**

Harmonic vibrations (cm^-1): 47, 70, 96, 124, 207, 275, 327, 335, 352, 373, 395, 413, 426, 513, 555, 579, 640, 652, 665, 667, 761, 850, 884, 922, 941, 972, 1053, 1080, 1134, 1174, 1212, 1288, 1309, 1330, 1380, 1423, 1466, 1478, 1497, 1634, 1749, 2179, 3061, 3072, 3113, 3130, 3463, 3602, 3633, 3742, 3788
Zero-point energy: 395.0 kJ/mol
Entropy at 298.15 K (vibrations below 60 cm^-1 counted as 60): 423.4 J/(mol K)
Rotational constants (GHz): 3.448, 0.728, 0.697

19
C#CCC(O)(O)CC(N)=O C6H9NO3
C -0.2608 -1.5416 -1.5324
H -1.3072 1.1866 1.3318
H -1.7328 -0.3138 -0.5296
O 0.8055 -2.1386 -1.5039
O 0.4700 1.0193 -0.6968
H 1.1484 1.6094 -0.3510
H 1.5625 -1.2437 -0.0234
O 1.3651 -0.6125 0.6879
N -1.0148 -1.4717 -2.6527
H -0.6115 -1.8209 -3.5036
C 0.5623 1.7884 2.0450
H -1.0671 -1.6516 0.4255
H 1.9792 3.4268 2.7113
C 1.3158 2.6643 2.3868
C -0.8284 -0.8739 -0.2991
C 0.2116 0.0658 0.3096
H -0.4811 -0.0104 2.3401
H -1.7780 -0.8264 -2.7130
C -0.3390 0.7445 1.5675

**NC(=O)CNC(=O)CC(=O)O, C5H8N2O4**

Harmonic vibrations (cm^-1): 20, 37, 50, 88, 145, 179, 252, 298, 332, 395, 408, 452, 477, 541, 602, 632, 658, 670, 707, 713, 780, 858, 901, 936, 969, 1030, 1119, 1147, 1170, 1235, 1286, 1302, 1324, 1358, 1409, 1420, 1445, 1473, 1599, 1628, 1718, 1770, 1806, 3065, 3070, 3132, 3162, 3531, 3563, 3709, 3762
Zero-point energy: 384.8 kJ/mol
Entropy at 298.15 K (vibrations below 60 cm^-1 counted as 60): 442.1 J/(mol K)
Rotational constants (GHz): 2.442, 0.540, 0.474

19
NC(=O)CNC(=O)CC(=O)O C5H8N2O4
H 0.3740 -2.3600 1.2629
H -0.6928 1.9387 -1.2920
N 2.7889 -0.6704 -0.2308
C 2.0524 -1.7457 0.1263
H -1.2373 2.4739 0.2688
O -3.3458 1.8739 -0.8688
O 0.9957 1.3561 0.7616
C 0.8494 -1.4188 1.0095
O -2.6602 -0.2396 -0.6582
H 2.5322 0.2504 0.0912
C -2.4153 0.9416 -0.6200
H -0.9730 -0.9584 -0.0255
H 1.1953 -0.9257 1.9182
C 0.0134 0.7670 0.3222
C -1.0852 1.5833 -0.3365
H -4.1632 1.4029 -1.0775
N -0.1295 -0.5645 0.3640
H 3.5923 -0.8160 -0.8134
O 2.3088 -2.8885 -0.2019

**O=P(O)(O)C/C=C\Cc1ccccc1, C10H13O3P**

Harmonic vibrations (cm^-1): 23, 37, 45, 69, 88, 152, 158, 185, 234, 272, 306, 322, 338, 402, 408, 412, 433, 486, 501, 568, 609, 628, 692, 716, 764, 793, 826, 862, 868, 901, 925, 937, 944, 971, 995, 1000, 1014, 1018, 1031, 1043, 1052, 1068, 1103, 1165, 1173, 1203, 1217, 1232, 1259, 1281, 1311, 1328, 1335, 1370, 1430, 1459, 1479, 1490, 1535, 1633, 1654, 1704, 3031, 3066, 3105, 3122, 3149, 3165, 3177, 3178, 3186, 3193, 3204, 3840, 3846
Zero-point energy: 566.6 kJ/mol
Entropy at 298.15 K (vibrations below 60 cm^-1 counted as 60): 502.6 J/(mol K)
Rotational constants (GHz): 1.368, 0.301, 0.270

27
O=P(O)(O)C/C=C\Cc1ccccc1 C10H13O3P
C -1.0196 0.3449 -1.4434
P 2.6093 -1.5992 0.1576
H 2.6400 -1.5302 2.5160
H -3.1499 1.3388 0.9929
H 1.0777 -2.0322 1.8820
H -0.0334 1.6042 1.7375
C 0.1804 0.5526 1.5798
H -1.7060 -0.4104 1.7738
H -4.1479 2.5492 -0.9124
H -3.1476 2.3482 -3.1682
C 1.3981 0.1101 1.9033
H -1.1475 0.9282 -3.5008
C 1.8818 -1.3065 1.7655
O 1.7065 -1.5668 -0.9931
C -2.7063 1.2540 0.0085
O 3.3554 -2.9772 0.4006
H 3.6105 0.1045 -0.6313
C -2.7096 1.8225 -2.3313
C -1.5847 1.0246 -2.5166
H 3.5037 -3.4514 -0.4228
C -3.2704 1.9363 -1.0648
H -0.1444 -0.2768 -1.5838
C -1.5798 0.4535 -0.1698
C -0.9467 -0.2560 1.0027
H 2.1204 0.8189 2.2872
O 3.8016 -0.5492 0.0474
H -0.5918 -1.2346 0.6834

**CO[C@H](C)CBr, C4H9BrO**

Harmonic vibrations (cm^-1): 81, 100, 177, 192, 220, 296, 375, 392, 497, 695, 837, 873, 935, 1060, 1082, 1139, 1164, 1185, 1219, 1246, 1256, 1376, 1385, 1424, 1477, 1483, 1497, 1505, 1509, 1515, 3004, 3012, 3050, 3064, 3104, 3132, 3143, 3144, 3174
Zero-point energy: 335.1 kJ/mol
Entropy at 298.15 K (vibrations below 60 cm^-1 counted as 60): 372.4 J/(mol K)
Rotational constants (GHz): 4.738, 1.020, 0.889

15
CO[C@H](C)CBr C4H9BrO
C 0.3984 1.3718 -0.0562
H 1.1341 1.3272 -0.8515
C -1.2507 0.0323 1.2997
H -0.4444 1.9833 -0.3639
H 1.1124 -2.0745 -0.8268
H 0.1993 -1.8454 -2.3342
C 0.6166 -1.3408 -1.4682
H 0.7767 -0.5345 0.8508
Br 1.2667 2.3094 1.4092
O -0.4591 -0.7267 -0.7907
C -0.0602 -0.0152 0.3705
H -2.0969 0.4834 0.7822
H 1.3599 -0.6159 -1.8095
H -1.5282 -0.9748 1.6019
H -1.0246 0.6202 2.1866